Acidities (computed, isolated molecules, 298.15 K, from a machine-learned potential, ±2 kJ/mol)

**CC(=CB(O)O)c1ccc(Cl)cc1**

ion formed: atom; deprotonation enthalpy (kJ/mol)
- CC(=CB([O-])O)c1ccc(Cl)cc1: O; 1463.7

**CC(=CC(=O)O)P(C)C**

- CC(=CC(=O)[O-])P(C)C: O; 1432.4

**CC(=CC(=O)O)[N+](=O)[O-]**

- CC(=CC(=O)[O-])[N+](=O)[O-]: O; 1374.8

**CC(=CC(=O)O)c1ccc([N+](=O)[O-])cc1**

- CC(=CC(=O)[O-])c1ccc([N+](=O)[O-])cc1: O; 1397.6